## Enthalpies of isomers (calculated, gas phase, 298.15 K)

### C5H6N4O2S (±2 kJ/mol)

| isomer | ΔH relative to the lowest isomer listed (kJ/mol) |
| --- | --- |
| NS(=O)(=O)c1nnnc2c1CC2 | 342.7 |
| Nc1nc2c(s1)OCN2/C=N/O | 296.7 |
| CC(=O)Nc1nnsc1C(N)=O | 0.0 |

### C17H18F3NOS (±1.4 kJ/mol)

| isomer | ΔH relative to the lowest isomer listed (kJ/mol) |
| --- | --- |
| C#Cc1ccc(NC[C@@H]2CC[C@@H]3CCS[C@@]3(C(F)(F)F)O2)cc1 | 42.4 |
| C#Cc1ccc(NC[C@@H]2CC[C@H]3CCS[C@]3(C(F)(F)F)O2)cc1 | 36.1 |
| C#Cc1ccc(NC[C@@H]2CC[C@@H]3CCS[C@]3(C(F)(F)F)O2)cc1 | 7.0 |
| C#Cc1ccc(NC[C@@H]2CC[C@H]3CCS[C@@]3(C(F)(F)F)O2)cc1 | 0.0 |

### C13H11ClOS (±1.1 kJ/mol)

| isomer | ΔH relative to the lowest isomer listed (kJ/mol) |
| --- | --- |
| O/C(=C/c1ccc(Cl)cc1)Cc1cccs1 | 9.3 |
| O/C(=C\c1ccc(Cl)cc1)Cc1cccs1 | 0.0 |

### C13H16O3S (±1.1 kJ/mol)

| isomer | ΔH relative to the lowest isomer listed (kJ/mol) |
| --- | --- |
| C=C[C@@H](OC(=O)C[S@](C)=O)c1ccc(C)cc1 | 0.8 |
| C=C[C@@H](OC(=O)C[S@@](C)=O)c1ccc(C)cc1 | 0.0 |

### C9H18N2OS (±2 kJ/mol)

| isomer | ΔH relative to the lowest isomer listed (kJ/mol) |
| --- | --- |
| C[C@@]12N[C@H]([C@@H](N)O)CC[C@@H]1CCS2 | 8.0 |
| CC(=O)N[C@@H]1CCCCSC[C@@H]1N | 0.0 |

### C6H8ClN (±0.8 kJ/mol)

| isomer | ΔH relative to the lowest isomer listed (kJ/mol) |
| --- | --- |
| N/C=C/C=C\C=C\Cl | 7.0 |
| N/C=C/C=C\C=C/Cl | 5.2 |
| N/C=C/C=C/C=C/Cl | 2.9 |
| N/C=C/C=C/C=C\Cl | 0.0 |